Isomers (computed, gas phase, 298.15 K, machine-learned potential, ±1.2 kJ/mol)

**C11H18O4**

| isomer | relative enthalpy (kJ/mol) |
| --- | --- |
| COC(=O)[C@@]1(C(C)=O)CCC[C@H](CO)C1 | 0.0 |
| COC(=O)[C@@]1(C(C)=O)CCC[C@@H](CO)C1 | 0.9 |

**C15H20**

| isomer | relative enthalpy (kJ/mol) |
| --- | --- |
| C=C(/C=C/Cc1ccccc1)C(C)(C)C | 0.0 |
| C=C(/C=C\Cc1ccccc1)C(C)(C)C | 4.9 |

**C15H18S**

| isomer | relative enthalpy (kJ/mol) |
| --- | --- |
| C=CC[C@@H](C=C)S/C=C/Cc1ccccc1 | 0.0 |
| C=CC[C@@H](C=C)S/C=C\Cc1ccccc1 | 1.2 |

**C11H15F4N2O2PS**

| isomer | relative enthalpy (kJ/mol) |
| --- | --- |
| CP(C)[C@@]1(C(F)(F)F)OCC[C@H](Sc2cn[nH]c2F)CO1 | 0.0 |
| CP(C)[C@@]1(C(F)(F)F)OCC[C@@H](Sc2cn[nH]c2F)CO1 | 1.1 |

**C16H26BN3O4**

| isomer | relative enthalpy (kJ/mol) |
| --- | --- |
| OC[C@@H]1CC[C@@]2([C@@H](O)c3nccnc3B(O)O)CCCNCC[C@@H]12 | 0.0 |
| OC[C@@H]1CC[C@@]2([C@H](O)c3nccnc3B(O)O)CCCNCC[C@H]12 | 4.6 |
| OC[C@@H]1CC[C@]2([C@@H](O)c3nccnc3B(O)O)CCCNCC[C@@H]12 | 17.6 |
| OC[C@@H]1CC[C@]2([C@@H](O)c3nccnc3B(O)O)CCCNCC[C@H]12 | 30.4 |

**C6H7FN2O2**

| isomer | relative enthalpy (kJ/mol) |
| --- | --- |
| O=C(O)Cc1cc(CF)n[nH]1 | 0.0 |
| O=C(NCF)Nc1ccco1 | 10.5 |
| CC(=O)Nc1cc(CF)no1 | 109.1 |
| ONc1cccc(F)c1NO | 321.0 |